Reaction enthalpies from bond strengths (calculated, isolated molecules, 298.15 K, bond dissociation enthalpies in kcal/mol, machine-learned potential, ±0.5 kcal/mol)

OC1CCC(c2ccccc2)CC1 + CCl → CC1CCC(O)CC1 + Clc1ccccc1
Broken: C-C in OC1CCC(c2ccccc2)CC1 102.0, C-Cl in CCl 83.6
Formed: C-C in CC1CCC(O)CC1 89.4, C-Cl in Clc1ccccc1 96.9
ΔH = 185.6 - 186.3 = -0.7 kcal/mol

C#CC1CCC(C(C)=O)C1 + Cl → CC(=O)Cl + C#CC1CCCC1
Broken: C-C in C#CC1CCC(C(C)=O)C1 80.4, Cl-H in Cl 103.0
Formed: C-Cl in CC(=O)Cl 84.2, C-H in C#CC1CCCC1 96.2
ΔH = 183.4 - 180.4 = 3.0 kcal/mol

C#CC1CCC(C(N)=O)C1 + N → C#CC1CCC(N)C1 + NC=O
Broken: C-C in C#CC1CCC(C(N)=O)C1 84.2, N-H in N 107.2
Formed: C-N in C#CC1CCC(N)C1 84.0, C-H in NC=O 93.8
ΔH = 191.4 - 177.8 = 13.6 kcal/mol

C#CC1CCC(C=C)C1 + ClCl → C#CCl + C=CC1CCC(Cl)C1
Broken: C-C in C#CC1CCC(C=C)C1 121.3, Cl-Cl in ClCl 57.8
Formed: C-Cl in C#CCl 109.6, C-Cl in C=CC1CCC(Cl)C1 82.9
ΔH = 179.1 - 192.5 = -13.4 kcal/mol